Distorted molecules: calculated forces (hartree/bohr, ±0.00018) and positions (bohr); atoms in the order of the SMILES, hydrogens last

# COC[C@@H](O)[C@@H](O)CC1CC1

Energy above the relaxed shape: 0.2258 hartree

27
forces, positions
C -0.1722 0.0061 0.0065 6.294 -1.194 1.641
O 0.0265 0.0475 0.0775 4.221 -1.163 -0.541
C 0.0876 -0.0252 -0.1744 2.736 1.280 0.070
C -0.0609 0.0371 -0.0410 1.019 1.279 -2.253
O -0.0033 -0.0046 0.0689 2.185 1.509 -4.955
C -0.0504 0.0323 0.0801 -0.587 -1.226 -2.739
O -0.0312 0.0150 -0.0504 0.762 -3.384 -3.400
C 0.0336 0.0786 0.0066 -2.207 -1.863 -0.326
C 0.0187 0.0102 0.0438 -4.161 0.213 0.195
C -0.0999 0.0225 0.0244 -5.177 0.107 2.790
C 0.0706 -0.1687 0.0376 -3.653 2.630 2.187
H 0.0453 -0.0879 0.0016 7.086 -2.780 1.127
H 0.0785 0.0981 -0.0243 7.375 0.259 1.768
H 0.0145 -0.0411 -0.0222 5.171 -0.685 3.465
H -0.0229 -0.0082 0.0366 4.201 2.728 -0.631
H -0.0307 0.0038 0.0703 1.893 1.216 1.745
H 0.0378 -0.0617 -0.0126 -0.400 3.231 -1.987
H 0.0073 0.0066 -0.0150 2.558 -0.284 -5.075
H 0.0105 -0.0106 -0.0443 -2.242 -0.553 -3.713
H 0.0531 -0.0156 0.0353 1.972 -3.171 -2.173
H 0.0121 -0.0031 0.0044 -1.110 -1.881 1.404
H -0.0270 -0.0445 -0.0121 -2.991 -3.628 -0.399
H -0.0057 -0.0048 -0.0078 -5.431 0.865 -1.239
H 0.0240 0.0131 -0.0225 -4.847 -1.264 4.363
H 0.0572 0.0086 -0.0182 -7.491 0.214 3.104
H -0.0417 0.0315 -0.0417 -1.822 2.219 3.508
H -0.0313 0.0651 -0.0070 -4.607 4.228 1.944

# c1coc([C@@H]2C[C@@H]2C2CC2)c1

Energy above the relaxed shape: 0.1357 hartree

23
forces, positions
C -0.0130 0.0286 -0.0888 -5.312 1.576 2.167
C -0.0877 0.1186 -0.0330 -5.370 1.924 -0.403
O -0.0577 0.0457 -0.0773 -3.664 0.603 -1.646
C 0.1635 -0.1583 0.0058 -2.810 -0.759 0.037
C -0.0452 0.0502 -0.0222 -0.793 -2.813 -0.894
C 0.0191 -0.0096 0.0382 1.407 -3.384 0.589
C -0.0645 -0.0011 0.1315 1.845 -1.724 -1.869
C -0.0543 -0.0271 -0.1235 2.702 0.858 -1.545
C 0.0796 -0.0288 -0.0282 5.065 1.662 -0.417
C -0.0219 0.1142 0.0433 2.684 2.200 0.644
C 0.0223 -0.0713 0.1190 -3.476 -0.142 2.311
H -0.0351 0.0328 0.0441 -6.035 2.690 3.514
H 0.0277 -0.0364 0.0321 -6.494 3.401 -1.660
H 0.0054 0.0190 0.0090 -1.594 -4.384 -2.054
H 0.0059 -0.0080 -0.0355 1.441 -2.559 2.591
H 0.0041 0.0199 -0.0009 1.914 -5.423 0.584
H 0.0476 -0.0605 -0.0905 2.457 -2.865 -3.138
H 0.0173 -0.0100 0.0102 1.908 2.024 -3.132
H 0.0055 0.0165 -0.0040 6.153 2.981 -1.454
H -0.0072 0.0031 0.0090 6.263 0.115 0.214
H -0.0030 -0.0083 0.0097 2.150 4.185 0.378
H -0.0224 -0.0330 0.0713 2.373 1.564 2.372
H 0.0139 0.0036 -0.0195 -3.203 -1.152 4.122